Relaxed molecules: calculated positions (Å); atoms in no particular order

atom x y z
C1 -1.87 -2.68 -1.86
H2 2.80 3.27 2.83
C3 1.14 0.10 5.63
H4 -0.47 -0.73 -0.39
H5 -3.79 -1.42 -4.24
C6 -0.57 0.02 -2.37
C7 -3.20 -0.66 -3.73
H8 3.15 2.72 5.21
H9 0.65 -0.69 6.18
C10 2.02 1.03 6.09
C11 2.45 1.91 5.06
H12 -2.42 -3.51 -2.31
H13 -3.04 0.17 -4.43
H14 -2.46 -2.32 -1.02
C15 0.61 1.13 -0.49
S16 0.82 0.29 3.96
C17 1.89 1.64 3.83
H18 0.92 1.93 -1.16
H19 2.35 1.09 7.11
H20 -3.79 -0.28 -2.89
H21 -0.43 -1.27 -5.32
C22 0.97 1.17 0.81
H23 2.11 2.97 0.64
H24 -1.20 -2.83 -5.08
C25 2.17 2.41 2.64
C26 -0.63 -2.05 -4.58
H27 0.65 0.36 1.45
H28 0.33 -2.46 -4.27
Si29 -1.57 -1.35 -3.13
C30 1.78 2.23 1.36
H31 -0.25 0.85 -2.99
C32 -0.18 0.07 -1.07
H33 -0.94 -3.08 -1.47

SMILES: C[Si](C)(C)/C=C/C=C/C=C\c1cccs1

atom x y z
C1 -0.49 0.90 3.79
H2 -2.49 0.36 0.93
H3 2.03 1.83 -1.26
H4 1.52 -0.76 -1.78
H5 -1.57 -1.46 -3.14
C6 2.09 1.88 -0.18
H7 -0.08 1.79 1.12
C8 -0.70 -1.38 -1.17
H9 -0.02 -1.13 1.44
H10 0.30 1.57 3.47
H11 -2.55 -0.37 -1.21
C12 1.42 0.64 0.37
O13 1.89 -0.47 0.19
N14 -1.81 -0.36 0.74
C15 -1.71 -0.69 -0.61
C16 0.42 -0.84 -3.38
H17 3.14 1.85 0.10
H18 -0.82 0.97 4.81
O19 1.54 -0.50 -2.71
O20 0.29 -0.51 -4.53
H21 0.12 -1.71 -0.56
N22 0.26 0.85 1.05
C23 -0.63 -1.66 -2.64
C24 -1.00 -0.01 2.96
H25 -1.77 -0.69 3.31
C26 -0.61 -0.21 1.53
H27 1.64 2.80 0.18
H28 -0.38 -2.70 -2.82

SMILES: C=C[C@@H](N/C=C/CC(=O)O)NC(C)=O

atom x y z
H1 -1.50 -1.51 -1.43
C2 0.56 0.61 0.41
H3 -2.76 0.29 -0.37
C4 -0.54 -1.03 -1.20
H5 -1.97 1.43 0.73
Br6 2.40 -1.85 0.49
H7 0.21 -1.81 -1.10
H8 -1.99 -1.60 1.08
H9 2.46 0.37 1.51
C10 -1.82 0.81 -0.15
H11 -0.28 -1.83 1.44
H12 -1.61 1.47 -1.00
C13 -1.05 -1.08 1.26
C14 1.99 0.02 0.60
H15 0.31 1.24 1.27
H16 -0.27 -0.41 -2.05
O17 3.41 1.08 -1.22
N18 1.13 1.39 -0.70
H19 0.80 2.20 -1.19
C20 2.40 0.88 -0.61
H21 -1.17 -0.48 2.17
C22 -0.69 -0.20 0.07

SMILES: CC(C)(C)[C@@H]1NC(=O)[C@@H]1Br

atom x y z
O1 2.93 -0.62 -1.23
O2 0.57 0.64 2.46
H3 -2.83 2.45 1.06
O4 1.18 -2.60 -2.12
H5 2.86 0.39 1.20
O6 -0.64 -2.72 -0.86
C7 1.97 -0.37 -0.53
H8 -2.93 0.71 1.45
C9 -0.28 -0.17 0.31
C10 0.29 -2.09 -1.27
H11 0.29 -0.04 -1.79
N12 2.00 0.14 0.73
C13 -2.26 1.55 1.28
S14 -1.30 1.24 -0.15
H15 -0.92 -0.96 0.70
C16 0.76 0.26 1.34
O17 -2.15 0.80 -1.21
H18 1.93 -1.99 -2.22
O19 -0.39 2.33 -0.37
C20 0.52 -0.63 -0.90
H21 -1.60 1.71 2.13

SMILES: CS(=O)(=O)[C@@H]1C(=O)NC(=O)[C@H]1C(=O)O